Distorted molecules, calculated positions (pm), relaxed positions (pm), forces (nN, ±0.014) and work on the way back, half of force times distance (zJ). Atoms in the order of the SMILES, hydrogens last

Nc1ccc(C[C@@H](CO)c2ccc(F)cc2)cc1

atom  x (pm)  y (pm)  z (pm)  x0 (pm)  y0 (pm)  z0 (pm)  Fx (nN)  Fy (nN)  Fz (nN)  work (zJ)
N1    156.9   -104.7  -451.2  158.0    -104.9   -447.2   -3.778   -10.020  9.812    19
C2    72.7    -54.2   -339.8  78.2     -52.4    -344.8   2.433    3.317    -6.330   26
C3    -4.3    -137.9  -260.7  13.8     -136.7   -254.3   4.396    4.516    -0.344   41
C4    -54.4   -71.3   -150.6  -60.8    -84.0    -149.7   -7.059   -6.283   4.639    65
C5    -85.7   65.6    -126.7  -73.4    53.6     -131.7   8.520    -7.013   -11.190  122
C6    -152.0  115.1   -19.9   -149.1   111.2    -15.3    1.890    -4.880   10.139   36
C7    -49.8   140.4   104.9   -58.9    138.1    106.3    -9.582   -5.141   4.418    53
C8    -138.6  198.3   218.1   -136.9   212.6    214.1    2.931    9.958    -2.761   79
O9    -65.8   241.6   335.3   -57.9    244.7    326.8    -1.328   0.954    -1.999   5
C10   -2.4    18.4    173.2   1.2      10.4     160.1    6.183    -3.117   -4.222   51
C11   131.9   -16.2   143.2   137.8    -14.6    148.1    -0.315   7.463    -1.718   1
C12   184.6   -132.5  183.3   194.1    -132.8   195.0    13.939   0.401    -3.846   44
C13   127.8   -225.9  242.3   111.5    -226.1   254.6    -15.116  -8.096   9.637    183
F14   178.4   -342.4  295.8   164.7    -340.5   300.7    -0.078   2.508    -1.767   -1
C15   -32.3   -200.6  277.4   -24.6    -205.4   268.8    10.113   -6.248   -0.172   55
C16   -78.6   -85.2   233.6   -78.7    -86.6    221.1    -4.507   2.407    -1.701   9
C17   -14.3   141.0   -225.6  -8.1     137.1    -222.4   0.099    1.127    0.455    -1
C18   68.8    91.9    -330.4  66.5     85.6     -327.5   -6.304   -8.138   7.845    44
H19   126.2   -207.3  -478.0  131.7    -197.7   -475.8   1.517    4.960    0.814    29
H20   161.6   -48.2   -522.8  167.4    -43.9    -526.7   0.209    5.571    -7.439   27
H21   24.9    -239.6  -266.2  22.4     -244.1   -265.9   -1.055   -1.635   0.438    5
H22   -107.1  -163.4  -88.7   -109.8   -151.5   -80.6    1.608    4.569    -0.718   22
H23   -183.0  204.6   -38.5   -196.2   205.2    -45.1    -4.190   8.472    -1.538   35
H24   -225.5  46.2    20.6    -229.4   43.2     14.1     -0.695   0.359    -0.353   2
H25   26.8    196.3   72.8    23.2     202.7    74.4     4.181    3.848    -1.222   4
H26   -175.0  297.8   172.7   -172.4   307.5    174.3    0.574    -1.601   1.232    -6
H27   -227.7  159.4   250.9   -224.9   154.2    243.4    -2.858   -3.632   0.261    4
H28   -19.4   165.5   362.2   -19.3    163.0    359.7    1.571    -2.021   1.306    1
H29   214.1   56.5    92.3    201.0    59.0     100.5    -4.209   -2.283   1.758    32
H30   297.1   -160.7  169.4   299.9    -152.9   185.7    -2.787   1.739    -0.300   0
H31   -74.9   -291.5  325.2   -85.6    -280.7   316.3    -0.569   2.001    -0.888   18
H32   -188.1  -81.0   224.4   -185.2   -70.3    231.3    0.471    0.907    0.953    9
H33   -24.9   247.0   -207.8  -16.2    244.5    -211.3   0.346    0.789    -0.865   2
H34   117.4   148.3   -394.8  116.0    152.5    -396.7   3.446    4.242    -4.334   11

Sum of the work: 1024 zJ. Energy above the relaxed shape: 1053 zJ

C=C/C=C(/F)C(=O)N(C)C

atom  x (pm)  y (pm)  z (pm)  x0 (pm)  y0 (pm)  z0 (pm)  Fx (nN)  Fy (nN)  Fz (nN)  work (zJ)
C1    -48.6   252.3   290.4   -48.4    252.4    295.4    2.188    -0.184   4.238    11
C2    -37.7   147.8   210.3   -38.1    149.0    210.9    0.728    -1.314   -0.347   -1
C3    -108.2  148.4   84.4    -108.7   146.8    84.1     1.433    -4.238   -1.904   3
C4    -95.8   46.2    -7.3    -101.0   49.4     -6.9     -2.695   4.642    0.453    15
F5    -173.0  63.6    -121.8  -173.9   61.1     -120.3   1.083    -0.697   1.011    1
C6    -18.9   -78.8   1.2     -22.5    -77.6    3.6      -1.274   0.827    1.830    5
O7    -17.6   -135.5  110.9   -16.7    -137.2   110.2    0.780    -0.340   -1.429   1
N8    37.3    -119.3  -113.0  36.9     -122.3   -109.7   0.974    -3.679   3.294    11
C9    60.3    -41.3   -224.9  61.5     -41.4    -227.4   2.203    1.722    -3.285   5
C10   103.7   -248.4  -107.7  102.5    -251.4   -106.2   -1.831   -2.107   0.086    4
H11   6.2     254.4   389.1   4.3      253.1    389.5    -1.111   -0.016   -2.027   1
H12   -111.4  334.7   271.1   -110.2   338.1    271.9    -0.946   1.319    -0.618   1
H13   24.9    60.8    238.5   22.4     63.1     235.9    -0.909   1.136    -0.623   3
H14   -170.9  231.3   59.1    -172.5   230.9    60.0     -0.411   0.471    -0.198   0
H15   0.2     -75.3   -308.4  1.2      -75.0    -311.8   -0.029   -0.045   -0.537   1
H16   37.6    62.1    -207.5  39.5     63.0     -208.1   -0.167   0.619    0.126    0
H17   168.9   -46.1   -253.9  166.9    -49.6    -254.2   -1.502   -0.048   0.345    2
H18   89.0    -300.1  -205.3  87.9     -301.0   -202.0   0.022    0.472    1.119    2
H19   209.9   -242.6  -89.4   209.6    -240.6   -88.0    0.592    0.521    0.149    1
H20   57.0    -307.5  -23.7   59.4     -310.9   -26.5    0.871    0.941    -1.683   2

Sum of the work: 67 zJ. Energy above the relaxed shape: 67 zJ